# Geometry and vibrations, calculated (gas phase, Å, at the energy minimum)

## CC#Cc1cccc(/C=C/COC)c1, C13H14O

28
CC#Cc1cccc(/C=C/COC)c1 C13H14O
O 4.38 -0.33 -2.03
C -4.48 0.24 0.63
C 1.39 0.60 -0.45
C 0.42 0.27 0.59
C -0.17 -0.46 2.82
H -1.25 0.69 -0.69
H 4.38 1.48 -1.17
C 0.79 -0.15 1.88
H -6.51 -0.10 1.07
C 2.71 0.38 -0.41
H -2.27 -0.61 3.25
H 3.18 -0.10 0.44
H 0.98 1.06 -1.35
C 3.64 0.77 -1.53
H 1.84 -0.21 2.14
C -3.31 0.15 0.91
C -1.92 0.05 1.24
C -0.94 0.37 0.29
C -5.89 0.34 0.29
H 2.84 -1.73 -2.05
H 3.02 -0.76 -3.53
C -1.52 -0.37 2.51
H 0.13 -0.78 3.81
C 3.56 -1.25 -2.72
H 4.23 -2.00 -3.14
H 3.07 1.24 -2.34
H -6.19 1.38 0.17
H -6.10 -0.18 -0.64

Vibrational wavenumbers, cm⁻¹: 11, 16, 56, 61, 79, 96, 113, 148, 212, 240, 260, 278, 319, 350, 387, 394, 426, 455, 521, 536, 610, 639, 699, 713, 801, 832, 876, 917, 925, 950, 990, 997, 1002, 1016, 1030, 1054, 1057, 1103, 1114, 1158, 1185, 1190, 1206, 1217, 1277, 1308, 1311, 1323, 1346, 1351, 1395, 1419, 1453, 1477, 1491, 1492, 1494, 1499, 1518, 1525, 1625, 1645, 1706, 2304, 2992, 2999, 3048, 3063, 3086, 3121, 3125, 3133, 3143, 3158, 3183, 3185, 3199, 3210
Zero-point energy: 6.313 eV
Entropy at 298.15 K (vibrations below 60 cm^-1 counted as 60): 516.4 J/(mol K)
Rotational constants (GHz): 1.411, 0.244, 0.218

## CC#Cc1cccc(/C=C\COC)c1, C13H14O

28
CC#Cc1cccc(/C=C\COC)c1 C13H14O
H 2.80 1.97 4.16
C 0.86 1.44 0.02
H -0.29 -1.81 -1.00
C 1.44 2.33 -0.90
O -1.74 -2.11 0.43
C 1.87 1.17 2.45
C -0.88 -2.88 1.24
C -2.22 -1.26 -1.74
H -0.65 1.83 -3.52
H -0.72 0.04 0.37
C -0.80 0.81 -1.63
H -1.38 -3.17 -1.29
H 2.30 2.90 -0.61
H -1.26 -2.84 2.26
C 1.41 1.30 1.34
H 0.14 -2.48 1.21
H 1.68 0.65 4.48
H -2.66 0.52 -2.72
C -0.26 0.69 -0.35
C 0.89 2.46 -2.16
H 1.32 3.16 -2.87
C -1.96 0.01 -2.06
C 2.43 1.02 3.78
H 3.26 0.31 3.78
H -3.13 -1.71 -2.12
C -1.33 -2.14 -0.92
C -0.23 1.72 -2.53
H -0.86 -3.92 0.91

Vibrational wavenumbers, cm⁻¹: 5, 34, 40, 69, 86, 117, 132, 161, 232, 241, 259, 290, 311, 390, 396, 426, 434, 475, 519, 530, 614, 675, 698, 713, 759, 817, 875, 928, 960, 981, 993, 996, 1001, 1015, 1030, 1054, 1057, 1095, 1111, 1151, 1185, 1187, 1198, 1226, 1249, 1285, 1289, 1315, 1346, 1400, 1419, 1451, 1456, 1479, 1491, 1492, 1499, 1512, 1520, 1530, 1620, 1647, 1693, 2304, 2987, 2993, 3028, 3047, 3047, 3120, 3124, 3140, 3149, 3177, 3179, 3194, 3197, 3208
Zero-point energy: 6.326 eV
Entropy at 298.15 K (vibrations below 60 cm^-1 counted as 60): 506.8 J/(mol K)
Rotational constants (GHz): 0.714, 0.526, 0.313